## Reaction enthalpies from bond strengths, calculated (isolated molecules, 298.15 K, bond dissociation enthalpies in kJ/mol, ±2 kJ/mol)

C=C(C)CCCl + methane (C) → C=C(C)CC + chloromethane (CCl); broken C-C in C=C(C)CCCl 314.3, C-H in methane (C) 438.0; formed C-C in C=C(C)CC 319.9, C-H in chloromethane (CCl) 414.8; ΔH 752.3 - 734.7 = 17.6 kJ/mol

c1ccc2c(c1)CCC2 + hydrogen chloride (Cl) → Clc1ccc2c(c1)CCC2 + hydrogen ([H][H]); broken C-H in c1ccc2c(c1)CCC2 471.1, Cl-H in hydrogen chloride (Cl) 431.1; formed C-Cl in Clc1ccc2c(c1)CCC2 406.3, H-H in hydrogen ([H][H]) 435.4; ΔH 902.2 - 841.7 = 60.5 kJ/mol

O=CC1CCCCCC1 + hydrogen sulfide (S) → O=CS + C1CCCCCC1; broken C-C in O=CC1CCCCCC1 335.6, S-H in hydrogen sulfide (S) 380.5; formed C-S in O=CS 309.2, C-H in C1CCCCCC1 401.4; ΔH 716.1 - 710.6 = 5.5 kJ/mol